**Geometry and vibrations (computed, isolated molecules, Å, at the energy minimum)**

**CC[C@@]1(C(C)(C)C)C[C@H]2[C@@H](S(N)(=O)=O)C[C@H](S)N[C@@]2(F)CN1, C14H28FN3O2S2**

Harmonic vibrations (cm^-1): 41, 56, 69, 71, 87, 107, 120, 150, 160, 162, 191, 200, 215, 234, 244, 255, 264, 277, 293, 299, 304, 322, 325, 343, 354, 362, 373, 383, 393, 404, 407, 434, 473, 474, 488, 497, 523, 533, 545, 569, 603, 627, 641, 654, 675, 700, 736, 761, 778, 808, 826, 851, 895, 908, 922, 931, 943, 947, 954, 961, 970, 974, 991, 1009, 1036, 1041, 1052, 1055, 1072, 1092, 1108, 1131, 1156, 1172, 1177, 1187, 1189, 1202, 1219, 1237, 1246, 1260, 1266, 1269, 1281, 1292, 1322, 1332, 1340, 1347, 1372, 1373, 1379, 1391, 1402, 1403, 1406, 1409, 1414, 1420, 1435, 1476, 1481, 1486, 1489, 1493, 1496, 1503, 1503, 1512, 1521, 1522, 1530, 1533, 1550, 1592, 2692, 3034, 3034, 3036, 3039, 3047, 3057, 3061, 3066, 3070, 3093, 3098, 3098, 3102, 3107, 3109, 3113, 3116, 3117, 3121, 3124, 3128, 3130, 3141, 3534, 3535, 3559, 3647
Zero-point energy: 11.732 eV
Entropy at 298.15 K (vibrations below 60 cm^-1 counted as 60): 651.6 J/(mol K)
Rotational constants (GHz): 0.327, 0.207, 0.164

50
C14H28FN3O2S2
H -1.5689 -0.0093 -2.2417
H 0.9171 -3.5477 -2.1090
C -0.5129 -0.2957 0.2436
C -1.7066 -2.6127 -1.6670
O -2.8656 2.1091 -0.4917
H 3.1477 0.2225 -0.9487
C 1.4414 1.2455 -0.1718
H -3.1100 4.2776 0.7835
H 0.3686 -3.5894 -0.0773
C -0.4012 -1.8229 -1.8503
H 1.7839 0.3055 -2.0436
H 1.4448 -2.1117 -2.9686
H 2.1031 -1.3473 0.3247
C 0.9392 -2.6656 1.7609
C 0.1067 -2.6903 0.4804
C -0.0750 1.1233 -0.1428
O -2.8136 1.2066 1.8291
H -0.3830 -0.4107 1.3192
H -1.1701 -0.9637 -3.6591
C 0.2343 -1.4601 -0.4494
C 1.5117 2.2308 2.0808
H 1.9904 4.3991 2.9299
H -2.4111 -2.0943 -1.0151
N 2.0064 1.2601 1.1312
C -0.6165 2.2161 0.7903
H -0.9435 -2.7843 0.7555
H 3.0168 1.2797 1.0817
H -0.3912 3.1887 0.3462
S -2.3946 2.1699 0.8576
S 2.0845 3.9485 1.6724
C 2.0601 0.1359 -1.0054
C -0.7818 -0.6045 -2.7050
H 0.0608 0.0449 -2.9303
H 0.8471 -1.7251 2.3046
C -0.0054 2.1436 2.1803
H -3.3864 3.5481 2.2715
F 1.7399 2.4597 -0.8501
N -2.7562 3.6470 1.4887
H -1.5834 -0.3945 0.0604
H -0.2775 1.2030 2.6591
C 0.5674 -2.6801 -2.6670
H -1.5371 -3.6098 -1.2660
N 1.6789 -1.1942 -0.5785
H 0.0601 -3.0374 -3.5647
H -0.3764 2.9588 2.7990
H -0.4119 1.3579 -1.1490
H 1.9974 -2.8419 1.5675
H -2.1873 -2.7275 -2.6388
H 0.6062 -3.4612 2.4259
H 1.9528 2.0000 3.0472

**CCC1(C(C)(C)C)C[C@@H]2COC[C@H]2C1, C13H24O**

Harmonic vibrations (cm^-1): 84, 96, 139, 155, 167, 201, 210, 240, 265, 268, 282, 308, 314, 328, 370, 376, 380, 413, 418, 484, 504, 523, 549, 619, 672, 725, 788, 796, 851, 875, 899, 926, 946, 948, 958, 962, 970, 975, 994, 1030, 1041, 1049, 1068, 1085, 1102, 1114, 1156, 1160, 1164, 1176, 1187, 1207, 1224, 1260, 1262, 1272, 1280, 1284, 1308, 1315, 1333, 1335, 1353, 1374, 1382, 1403, 1405, 1416, 1419, 1422, 1433, 1482, 1486, 1494, 1494, 1502, 1510, 1514, 1517, 1518, 1526, 1527, 1529, 1534, 3005, 3008, 3021, 3032, 3034, 3037, 3038, 3041, 3042, 3054, 3058, 3080, 3097, 3098, 3100, 3102, 3103, 3107, 3110, 3112, 3117, 3120, 3122, 3124
Zero-point energy: 9.571 eV
Entropy at 298.15 K (vibrations below 60 cm^-1 counted as 60): 480.9 J/(mol K)
Rotational constants (GHz): 1.100, 0.489, 0.434

38
C13H24O
C 0.0522 1.2980 -0.0334
C 0.0751 2.0325 -2.6453
H 0.7075 2.8984 -2.8319
H 3.6100 0.0901 1.4007
H 0.6268 2.0137 0.5542
H 1.3496 -0.5523 -3.4265
H -0.9892 1.6202 -0.0050
O 0.1969 1.1478 -3.7790
H -0.4413 0.5404 3.2106
C -0.1169 -0.1560 -1.8853
H 1.3447 -1.3834 -0.8996
H 3.0129 -0.2599 -0.2117
H -2.5694 0.3206 0.0979
H 1.5830 1.0582 -1.5204
C 0.3108 -0.2194 -3.3310
H -1.2048 -0.0340 -1.8606
H -3.1598 -0.8873 1.2268
H 1.3582 0.1997 2.3190
H -2.1598 0.1988 3.0922
H -0.2884 -1.9749 -0.6672
C 0.4956 1.1729 -1.4784
H -0.6063 -2.6932 1.3481
C -1.2778 0.4825 2.5160
C 0.1993 -0.1618 0.5277
H 1.6466 -1.3571 1.5769
C 1.4926 -0.2989 1.3576
H -0.3199 -0.8319 -3.9727
C -1.0403 -0.5501 1.4077
C 2.7702 0.2432 0.7237
H -1.4553 1.4790 2.1131
H 2.7055 1.3116 0.5216
H -1.7646 -2.2086 2.5822
C 0.3093 -1.0698 -0.7524
C -2.3252 -0.6283 0.5744
H -2.2671 -1.3924 -0.2000
H -0.9644 2.3623 -2.5464
C -0.8443 -1.9160 2.0750
H -0.0520 -1.8944 2.8215

**CC[C@@]1(C(C)(C)C)C[C@H]2COC[C@H]2C1, C13H24O**

Harmonic vibrations (cm^-1): 70, 88, 103, 142, 172, 206, 215, 227, 256, 260, 280, 304, 328, 341, 360, 367, 407, 419, 435, 479, 510, 550, 592, 683, 716, 760, 795, 797, 827, 871, 908, 913, 942, 946, 948, 959, 960, 987, 990, 1020, 1030, 1041, 1049, 1071, 1092, 1098, 1128, 1140, 1178, 1186, 1207, 1227, 1236, 1251, 1260, 1268, 1279, 1284, 1301, 1321, 1333, 1343, 1353, 1364, 1377, 1381, 1401, 1403, 1407, 1422, 1433, 1480, 1487, 1493, 1494, 1500, 1506, 1511, 1516, 1517, 1519, 1524, 1527, 1535, 2990, 3009, 3030, 3033, 3035, 3040, 3041, 3060, 3062, 3071, 3078, 3082, 3099, 3100, 3104, 3105, 3106, 3108, 3110, 3113, 3115, 3118, 3121, 3126
Zero-point energy: 9.575 eV
Entropy at 298.15 K (vibrations below 60 cm^-1 counted as 60): 483.9 J/(mol K)
Rotational constants (GHz): 1.150, 0.525, 0.466

38
C13H24O
H 0.2176 -2.4360 0.5826
H -1.8032 -0.7120 -0.7100
H 0.6252 -0.4991 3.1765
C 0.0581 -0.3025 0.4046
C 0.6728 1.4927 -1.2436
H 0.6108 2.5805 -1.2219
C -1.8634 1.0721 1.3789
H 0.7230 1.7239 0.8878
H 2.8197 -1.1113 -0.3075
C 0.9549 0.9477 0.1625
H -2.2326 -1.7076 1.0858
H 1.3459 -1.5768 1.6022
H 2.4289 -2.8186 -0.2701
H 1.9925 1.9530 -2.9179
C -1.7011 -1.3306 1.9596
C -0.7660 -0.4419 -0.9018
C -0.0888 0.2780 2.9078
H 2.5139 0.5259 -2.0037
H 1.6436 -1.7653 -1.4409
C -0.8808 -0.0747 1.6426
C -0.6609 0.8642 -1.6951
C -0.4259 0.6220 -3.1769
H -0.7806 0.3880 3.7443
H 2.0120 0.7194 0.2987
C 1.6465 1.0736 -2.3657
C 2.0045 -1.8256 -0.4143
O 0.9318 0.2123 -3.2473
H -2.4442 -1.0956 2.7231
H -0.3423 -1.2421 -1.5098
C 0.8969 -1.5820 0.6073
H -0.5797 1.5391 -3.7584
H -1.3517 2.0004 1.1228
H -1.5086 1.5236 -1.5111
H -2.4532 1.2593 2.2773
H 0.4536 1.2172 2.8097
H -1.0355 -0.1745 -3.5996
H -1.0747 -2.1324 2.3477
H -2.5589 0.8356 0.5740

**CC[C@]1(C(C)(C)C)C[C@H]2COC[C@H]2C1, C13H24O**

Harmonic vibrations (cm^-1): 74, 95, 99, 151, 193, 211, 231, 245, 268, 287, 310, 325, 328, 350, 352, 368, 387, 412, 419, 470, 511, 546, 608, 681, 716, 736, 788, 811, 831, 894, 906, 940, 943, 948, 950, 959, 964, 986, 1005, 1015, 1034, 1043, 1054, 1064, 1078, 1090, 1134, 1139, 1174, 1181, 1207, 1219, 1240, 1255, 1267, 1270, 1282, 1293, 1307, 1309, 1315, 1354, 1356, 1368, 1375, 1381, 1399, 1402, 1404, 1417, 1430, 1485, 1489, 1491, 1495, 1496, 1504, 1510, 1512, 1518, 1520, 1522, 1522, 1530, 2991, 2994, 3028, 3031, 3034, 3039, 3043, 3046, 3058, 3071, 3075, 3082, 3096, 3097, 3101, 3106, 3107, 3108, 3110, 3112, 3114, 3117, 3120, 3139
Zero-point energy: 9.582 eV
Entropy at 298.15 K (vibrations below 60 cm^-1 counted as 60): 479.2 J/(mol K)
Rotational constants (GHz): 1.101, 0.510, 0.451

38
C13H24O
C 0.1343 -0.6330 -1.0181
C 2.1250 -1.0890 1.5440
H 0.8365 -0.0259 -1.5903
C -0.8307 -1.0097 1.3000
C -1.8049 0.8500 -0.8907
C -0.7454 1.2088 0.1633
H -2.7729 0.6637 -0.4280
H -2.1708 -0.2245 -3.5840
H 1.9714 1.7560 -0.3842
H 0.2608 -2.9045 1.1520
C -0.7505 -2.5160 1.0616
C 1.2856 1.1258 2.2804
H -1.1213 -2.7848 0.0732
H -0.0857 1.9791 -0.2419
C -1.2270 0.0162 -3.0803
H -1.3707 -3.0364 1.7916
H -1.6561 2.8784 -1.7471
H 2.2451 1.2327 2.7885
H 1.5736 -1.5687 2.3519
C 1.4444 0.1979 1.0702
O -1.0494 1.4254 -3.0426
H 3.1219 -0.8540 1.9204
H -1.9030 -1.2804 -1.4678
H -1.8742 -0.7168 1.1637
H -2.9647 1.8783 -2.4192
H 3.2946 1.2117 0.6399
H -1.1920 1.6039 1.0762
C 2.4099 0.8806 0.0940
H 0.4647 -1.6698 -1.0791
H 2.7447 0.1988 -0.6867
H -0.4014 -0.4109 -3.6461
H -0.6122 -0.8034 2.3488
C 0.0531 -0.0869 0.4164
C -1.2586 -0.4145 -1.6166
H 0.5701 0.7401 3.0063
H 0.9585 2.1202 1.9783
H 2.2383 -1.8049 0.7291
C -1.9409 1.8663 -2.0273

**CC[C@@]1(C(C)(C)C)CCC[C@H]1F, C11H21F**

Harmonic vibrations (cm^-1): 87, 103, 158, 197, 201, 223, 225, 237, 246, 270, 295, 333, 334, 369, 380, 409, 429, 453, 476, 537, 555, 579, 700, 784, 798, 851, 876, 936, 938, 946, 951, 960, 966, 978, 1036, 1041, 1044, 1070, 1080, 1093, 1122, 1179, 1197, 1204, 1213, 1258, 1265, 1271, 1278, 1322, 1336, 1341, 1351, 1355, 1390, 1403, 1406, 1414, 1418, 1437, 1485, 1487, 1491, 1496, 1500, 1502, 1509, 1516, 1519, 1526, 1528, 1533, 3032, 3035, 3039, 3044, 3045, 3052, 3068, 3069, 3080, 3096, 3101, 3103, 3104, 3109, 3109, 3114, 3120, 3123, 3126, 3127, 3146
Zero-point energy: 8.260 eV
Entropy at 298.15 K (vibrations below 60 cm^-1 counted as 60): 455.2 J/(mol K)
Rotational constants (GHz): 1.151, 0.827, 0.755

33
C11H21F
C 1.0851 0.8488 0.3158
C 1.0553 1.0364 1.8388
H 2.5532 -0.7732 0.3919
H -2.2088 -0.7672 -2.0347
H 1.7917 2.8790 0.1377
C -0.1065 -0.0450 -0.1787
H -1.4109 1.4222 0.8460
H 1.8986 1.6601 2.1376
C -0.1606 -0.0602 -1.7203
C 2.4347 0.2184 -0.0442
C -1.3652 -1.9257 0.8006
F 0.6244 -2.3617 -0.5056
H 0.6723 -1.4824 1.2686
H 1.2231 2.2130 -1.3855
C -1.4717 0.4364 0.3906
C 1.0291 2.2438 -0.3149
C 0.0254 -1.4809 0.3923
H 1.1459 0.0952 2.3800
H 0.1467 1.5342 2.1754
H -1.3477 -2.7603 1.4991
H -1.5067 -0.4543 2.3692
H -3.0198 -0.6650 1.4975
H -1.1843 -0.8042 -3.4558
C -1.9378 -0.6370 1.3828
H -1.9252 -2.2271 -0.0843
H -0.3616 0.9622 -2.0428
H -2.1957 0.5160 -0.4196
C -1.1950 -0.9709 -2.3789
H 2.5692 0.1279 -1.1206
H 0.0616 2.7221 -0.1566
H 3.2407 0.8476 0.3366
H -0.9787 -2.0209 -2.2034
H 0.8192 -0.3276 -2.1145

**CC[C@@]1(C(C)(C)C)CCOC[C@@]1(Cn1cncc1OC)NC, C17H31N3O2**

Harmonic vibrations (cm^-1): 31, 52, 70, 100, 122, 132, 146, 157, 170, 190, 200, 202, 221, 241, 254, 261, 266, 275, 278, 295, 304, 313, 334, 338, 356, 366, 375, 384, 390, 408, 423, 430, 453, 486, 507, 530, 559, 584, 630, 644, 661, 673, 696, 726, 766, 781, 800, 807, 812, 852, 891, 902, 925, 929, 935, 943, 945, 958, 964, 1010, 1042, 1048, 1060, 1066, 1079, 1083, 1094, 1109, 1120, 1128, 1147, 1160, 1171, 1181, 1189, 1192, 1206, 1219, 1231, 1242, 1250, 1252, 1265, 1269, 1297, 1301, 1314, 1339, 1350, 1375, 1378, 1391, 1394, 1404, 1404, 1418, 1419, 1424, 1441, 1461, 1466, 1476, 1480, 1487, 1493, 1498, 1499, 1502, 1506, 1511, 1512, 1515, 1518, 1521, 1522, 1526, 1529, 1536, 1543, 1550, 1553, 1619, 3001, 3016, 3032, 3040, 3043, 3044, 3046, 3050, 3062, 3086, 3087, 3090, 3097, 3102, 3103, 3105, 3110, 3110, 3118, 3121, 3129, 3133, 3134, 3146, 3148, 3155, 3166, 3166, 3248, 3271, 3545
Zero-point energy: 12.983 eV
Entropy at 298.15 K (vibrations below 60 cm^-1 counted as 60): 629.2 J/(mol K)
Rotational constants (GHz): 0.461, 0.211, 0.195

53
C17H31N3O2
H -0.5877 -2.6580 3.0530
H -1.3395 -3.7182 -0.3070
H 1.7205 3.3415 0.0493
N 0.9649 1.4248 0.1399
C -0.6222 -2.8988 -0.3706
H -0.8913 -2.3050 -1.2416
H 2.2624 -0.3459 0.1926
H -0.9145 -3.9828 1.9476
C -0.8262 0.2685 -1.1038
N -2.0652 3.3317 -2.6072
H -2.6934 -2.7594 1.2086
H 1.9636 3.1448 -3.6577
H 0.1263 0.6252 4.1056
H 1.6169 0.2429 2.2423
H 2.7559 -2.2446 1.7570
H 1.1253 -1.2980 2.9257
C -2.1760 -1.7992 1.1679
H -1.7711 -0.2623 -1.0258
C -0.1856 0.5130 0.2808
H -2.1174 0.5713 1.2573
H 1.4193 -1.4371 -0.8778
H 2.0794 -3.3608 0.5743
C 2.5167 -2.3735 0.7023
H 0.3554 -3.3374 -0.5520
H -0.4721 3.9171 -3.9329
C -0.2867 0.2858 3.1570
H 1.4154 1.2464 -0.7465
C 0.7659 2.8671 0.2729
O -0.7263 1.4573 2.4917
H 1.1813 2.1770 -4.9317
H 0.0141 3.3010 -0.3954
H 2.6386 1.5591 -4.1118
C -1.2179 1.1816 1.1982
H 0.5067 3.1114 1.2997
C -0.2249 2.0631 -2.7584
H -2.3744 -1.2935 2.1086
H -1.1418 -0.3597 3.3808
H 3.4606 -2.3677 0.1567
C 1.6416 -1.2379 0.1724
C 0.7745 -0.4407 2.3555
H 0.7193 -3.3531 2.1007
H -0.1552 -0.3361 -1.7095
C -0.6791 -2.0931 0.9408
C 0.3408 -0.8554 0.9319
O 0.9564 1.4581 -3.0031
H -3.0222 2.0706 -1.1885
C -2.1750 2.2991 -1.8131
C 1.7271 2.1332 -3.9888
H -1.5060 2.1442 0.7814
C -0.8310 3.2013 -3.2164
H -2.6411 -1.2298 0.3668
N -1.0769 1.4831 -1.8588
C -0.3282 -3.0720 2.0791